# Effects of one substituent, computed (gas phase, 298.15 K, ±0.5 kcal/mol)

## Bond dissociation enthalpy

substituent,molecule,product,bond dissociation enthalpy (kcal/mol)
phenyl,CC(=O)OCOC(=O)C(N)c1ccccc1,[CH2]OC(C)=O + NC(C([O])=O)c1ccccc1,89.8
methoxy,COC(N)C(=O)OCOC(C)=O,COC(N)C([O])=O + [CH2]OC(C)=O,90.7
carbamoyl,CC(=O)OCOC(=O)C(N)C(N)=O,[CH2]OC(C)=O + NC(=O)C(N)C([O])=O,91.5
trifluoromethyl,CC(=O)OCOC(=O)C(N)C(F)(F)F,[CH2]OC(C)=O + NC(C([O])=O)C(F)(F)F,92.1
acetoxy,CC(=O)OCOC(=O)C(N)OC(C)=O,[CH2]OC(C)=O + CC(=O)OC(N)C([O])=O,92.1
fluoro,CC(=O)OCOC(=O)C(N)F,[CH2]OC(C)=O + NC(F)C([O])=O,92.2
carboxy,CC(=O)OCOC(=O)C(N)C(=O)O,[CH2]OC(C)=O + NC(C([O])=O)C(=O)O,92.8
chloro,CC(=O)OCOC(=O)C(N)Cl,[CH2]OC(C)=O + NC(Cl)C([O])=O,92.8
acetamido,CC(=O)NC(N)C(=O)OCOC(C)=O,CC(=O)NC(N)C([O])=O + [CH2]OC(C)=O,92.9
bromo,CC(=O)OCOC(=O)C(N)Br,[CH2]OC(C)=O + NC(Br)C([O])=O,93.0
nitro,CC(=O)OCOC(=O)C(N)[N+](=O)[O-],[CH2]OC(C)=O + NC(C([O])=O)[N+](=O)[O-],93.9
methylsulfonyl,CC(=O)OCOC(=O)C(N)S(C)(=O)=O,[CH2]OC(C)=O + CS(=O)(=O)C(N)C([O])=O,94.3

## Deprotonation enthalpy

substituent,molecule,product,deprotonation enthalpy (kcal/mol)
carboxy,O=C1NC(=O)C(C(=O)O)N1,O=C(O)[c-]1[nH]c(=O)[nH]c1=O,324.0
4-cyanophenyl,N#Cc1ccc(C2NC(=O)NC2=O)cc1,N#Cc1ccc(-[c-]2[nH]c(=O)[nH]c2=O)cc1,327.9
cyano,N#CC1NC(=O)NC1=O,N#C[c-]1[nH]c(=O)[nH]c1=O,328.9
4-pyridyl,O=C1NC(=O)C(c2ccncc2)N1,O=c1[nH]c(=O)[c-](-c2ccncc2)[nH]1,332.9
carbamoyl,NC(=O)C1NC(=O)NC1=O,NC(=O)[c-]1[nH]c(=O)[nH]c1=O,333.5
methoxycarbonyl,COC(=O)C1NC(=O)NC1=O,COC(=O)[c-]1[nH]c(=O)[nH]c1=O,334.1
methylsulfonyl,CS(=O)(=O)C1NC(=O)NC1=O,CS(=O)(=O)[c-]1[nH]c(=O)[nH]c1=O,334.8
dihydroxyboryl,O=C1NC(=O)C(B(O)O)N1,O=c1[nH]c(=O)[c-](B(O)O)[nH]1,336.6
4-chlorophenyl,O=C1NC(=O)C(c2ccc(Cl)cc2)N1,O=c1[nH]c(=O)[c-](-c2ccc(Cl)cc2)[nH]1,337.1
4-fluorophenyl,O=C1NC(=O)C(c2ccc(F)cc2)N1,O=c1[nH]c(=O)[c-](-c2ccc(F)cc2)[nH]1,339.9
2-thienyl,O=C1NC(=O)C(c2cccs2)N1,O=c1[nH]c(=O)[c-](-c2cccs2)[nH]1,340.8
ethynyl,C#CC1NC(=O)NC1=O,C#C[c-]1[nH]c(=O)[nH]c1=O,340.8
carboxymethyl,O=C(O)CC1NC(=O)NC1=O,O=C(O)C[c-]1[nH]c(=O)[nH]c1=O,341.2
phenyl,O=C1NC(=O)C(c2ccccc2)N1,O=c1[nH]c(=O)[c-](-c2ccccc2)[nH]1,341.6
2-furyl,O=C1NC(=O)C(c2ccco2)N1,O=c1[nH]c(=O)[c-](-c2ccco2)[nH]1,342.3
vinyl,C=CC1NC(=O)NC1=O,C=C[c-]1[nH]c(=O)[nH]c1=O,342.5
4-methylphenyl,Cc1ccc(C2NC(=O)NC2=O)cc1,Cc1ccc(-[c-]2[nH]c(=O)[nH]c2=O)cc1,342.9
difluoromethyl,O=C1NC(=O)C(C(F)F)N1,O=c1[nH]c(=O)[c-](C(F)F)[nH]1,343.5
isopropenyl,C=C(C)C1NC(=O)NC1=O,C=C(C)[c-]1[nH]c(=O)[nH]c1=O,344.3
4-methoxyphenyl,COc1ccc(C2NC(=O)NC2=O)cc1,COc1ccc(-[c-]2[nH]c(=O)[nH]c2=O)cc1,344.3
propynyl,CC#CC1NC(=O)NC1=O,CC#C[c-]1[nH]c(=O)[nH]c1=O,345.1
4-aminophenyl,Nc1ccc(C2NC(=O)NC2=O)cc1,Nc1ccc(-[c-]2[nH]c(=O)[nH]c2=O)cc1,346.1
cyanomethyl,N#CCC1NC(=O)NC1=O,N#CC[c-]1[nH]c(=O)[nH]c1=O,347.2
mercapto,O=C1NC(=O)C(S)N1,O=c1[nH]c(=O)[c-](S)[nH]1,347.4
fluoromethyl,O=C1NC(=O)C(CF)N1,O=c1[nH]c(=O)[c-](CF)[nH]1,348.2
dimethylphosphino,CP(C)C1NC(=O)NC1=O,CP(C)[c-]1[nH]c(=O)[nH]c1=O,348.5
methylthio,CSC1NC(=O)NC1=O,CS[c-]1[nH]c(=O)[nH]c1=O,348.8
2-hydroxyethyl,O=C1NC(=O)C(CCO)N1,O=c1[nH]c(=O)[c-](CCO)[nH]1,349.1
acetamido,CC(=O)NC1NC(=O)NC1=O,CC(=O)N[c-]1[nH]c(=O)[nH]c1=O,349.5
trifluoromethoxy,O=C1NC(=O)C(OC(F)(F)F)N1,O=c1[nH]c(=O)[c-](OC(F)(F)F)[nH]1,349.5
trimethylsilyl,C[Si](C)(C)C1NC(=O)NC1=O,C[Si](C)(C)[c-]1[nH]c(=O)[nH]c1=O,349.6
hydroxymethyl,O=C1NC(=O)C(CO)N1,O=c1[nH]c(=O)[c-](CO)[nH]1,352.2
benzyl,O=C1NC(=O)C(Cc2ccccc2)N1,O=c1[nH]c(=O)[c-](Cc2ccccc2)[nH]1,356.3
cyclopropyl,O=C1NC(=O)C(C2CC2)N1,O=c1[nH]c(=O)[c-](C2CC2)[nH]1,357.5
cyclobutyl,O=C1NC(=O)C(C2CCC2)N1,O=c1[nH]c(=O)[c-](C2CCC2)[nH]1,357.8
allyl,C=CCC1NC(=O)NC1=O,C=CC[c-]1[nH]c(=O)[nH]c1=O,358.2
H,O=C1CNC(=O)N1,O=c1[cH-][nH]c(=O)[nH]1,359.1
tert-butyl,CC(C)(C)C1NC(=O)NC1=O,CC(C)(C)[c-]1[nH]c(=O)[nH]c1=O,359.1
ethyl,CCC1NC(=O)NC1=O,CC[c-]1[nH]c(=O)[nH]c1=O,359.7
hydroxy,O=C1NC(=O)C(O)N1,O=c1[nH]c(=O)[c-](O)[nH]1,361.7

## Proton affinity

substituent,molecule,product,proton affinity (kcal/mol)
nitro,NCc1nccc([N+](=O)[O-])n1,NCc1nccc([N+](=O)[O-])[nH+]1,213.1
methylsulfonyl,CS(=O)(=O)c1ccnc(CN)n1,CS(=O)(=O)c1ccnc(CN)[nH+]1,218.9
bromo,NCc1nccc(Br)n1,NCc1nccc(Br)[nH+]1,221.4
formyl,NCc1nccc(C=O)n1,NCc1nccc(C=O)[nH+]1,221.8
mercapto,NCc1nccc(S)n1,NCc1nccc(S)[nH+]1,224.7
methoxy,COc1ccnc(CN)n1,COc1ccnc(CN)[nH+]1,226.6
ethynyl,C#Cc1ccnc(CN)n1,C#Cc1ccnc(CN)[nH+]1,227.1
4-(trifluoromethyl)phenyl,NCc1nccc(-c2ccc(C(F)(F)F)cc2)n1,NCc1nccc(-c2ccc(C(F)(F)F)cc2)[nH+]1,227.5
vinyl,C=Cc1ccnc(CN)n1,C=Cc1ccnc(CN)[nH+]1,229.5
hydroxymethyl,NCc1nccc(CO)n1,NCc1nccc(CO)[nH+]1,230.0
amino,NCc1nccc(N)n1,NCc1nccc(N)[nH+]1,230.6
isopropyl,CC(C)c1ccnc(CN)n1,CC(C)c1ccnc(CN)[nH+]1,231.8
methoxymethyl,COCc1ccnc(CN)n1,COCc1ccnc(CN)[nH+]1,232.5
dimethylphosphino,CP(C)c1ccnc(CN)n1,CP(C)c1ccnc(CN)[nH+]1,232.8
4-methylphenyl,Cc1ccc(-c2ccnc(CN)n2)cc1,Cc1ccc(-c2ccnc(CN)[nH+]2)cc1,234.3